**Molecules in contact, calculated (gas phase, best geometry found, against the relaxed molecules far apart, ±0.1 kcal/mol)**

pair,binding energy (kcal/mol)
CSSCBr with O,4.9